# Computed bond strengths (gas phase, 298.15 K, some bonds left out, ±0.02 eV)

## CN=CS(C)(=O)=O

| bond | radicals formed | bond dissociation enthalpy (eV) |
| --- | --- | --- |
| C-H | [CH2]S(=O)(=O)C=NC + [H] (hydrogen atom) | 4.551 |
| C-H | CN=[C]S(C)(=O)=O + [H] (hydrogen atom) | 4.204 |
| C-H | [CH2]N=CS(C)(=O)=O + [H] (hydrogen atom) | 3.859 |
| C-N | [CH3] (methyl radical) + CS(=O)(=O)C=[N] | 3.269 |
| C-S | CN=C[S](=O)=O + [CH3] (methyl radical) | 3.133 |
| C-S | [CH]=NC + C[S](=O)=O | 2.863 |

## OCCC1CC(O)C1

| bond | radicals formed | bond dissociation enthalpy (eV) |
| --- | --- | --- |
| O-H | [O]CCC1CC(O)C1 + [H] (hydrogen atom) | 4.539 |
| O-H | [O]C1CC(CCO)C1 + [H] (hydrogen atom) | 4.475 |
| C-H | OCCC1[CH]C(O)C1 + [H] (hydrogen atom) | 4.381 |
| C-H | OC[CH]C1CC(O)C1 + [H] (hydrogen atom) | 4.279 |
| C-H | OCC[C]1CC(O)C1 + [H] (hydrogen atom) | 4.238 |
| C-O | OCCC1C[CH]C1 + [OH] (hydroxyl radical) | 4.225 |
| C-H | OCCC1C[C](O)C1 + [H] (hydrogen atom) | 4.147 |
| C-H | O[CH]CC1CC(O)C1 + [H] (hydrogen atom) | 4.114 |
| C-O | [OH] (hydroxyl radical) + [CH2]CC1CC(O)C1 | 4.075 |
| C-C | [CH2]CO + OC1C[CH]C1 | 3.937 |
| C-C | [CH2]O + [CH2]C1CC(O)C1 | 3.705 |

## Oc1ncoc1Cl

| bond | radicals formed | bond dissociation enthalpy (eV) |
| --- | --- | --- |
| C-H | Oc1n[c]oc1Cl + [H] (hydrogen atom) | 5.174 |
| C-O | [OH] (hydroxyl radical) + Clc1[c]nco1 | 5.131 |
| C-Cl | Oc1[c]ocn1 + [Cl] (chlorine atom) | 4.443 |
| O-H | [O]c1ncoc1Cl + [H] (hydrogen atom) | 3.515 |

## C=CC(N=C=O)C(C)=O

| bond | radicals formed | bond dissociation enthalpy (eV) |
| --- | --- | --- |
| C-H | [CH]=CC(N=C=O)C(C)=O + [H] (hydrogen atom) | 4.832 |
| C-H | C=[C]C(N=C=O)C(C)=O + [H] (hydrogen atom) | 4.788 |
| C-H | [CH2]C(=O)C(C=C)N=C=O + [H] (hydrogen atom) | 4.174 |
| C-C | C=CC([C]=O)N=C=O + [CH3] (methyl radical) | 3.731 |
| C-C | [CH]=C (vinyl radical) + CC(=O)[CH]N=C=O | 3.592 |
| C-H | C=C[C](N=C=O)C(C)=O + [H] (hydrogen atom) | 3.223 |
| C-N | C=C[CH]C(C)=O + [N]=C=O | 3.123 |
| C-C | C=C[CH]N=C=O + C[C]=O (acetyl radical) | 2.759 |

## ClCCC=CBr

| bond | radicals formed | bond dissociation enthalpy (eV) |
| --- | --- | --- |
| C-H | ClCCC=[C]Br + [H] (hydrogen atom) | 4.725 |
| C-H | ClCC[C]=CBr + [H] (hydrogen atom) | 4.638 |
| C-C | [CH2]CCl + [CH]=CBr | 4.336 |
| C-H | Cl[CH]CC=CBr + [H] (hydrogen atom) | 4.251 |
| C-Cl | [Cl] (chlorine atom) + [CH2]CC=CBr | 3.689 |
| C-H | ClC[CH]C=CBr + [H] (hydrogen atom) | 3.671 |
| C-Br | [CH]=CCCCl + [Br] (bromine atom) | 3.499 |
| C-C | [CH2]Cl + [CH2]C=CBr | 3.163 |

## COCC(C)C(C)=O

| bond | radicals formed | bond dissociation enthalpy (eV) |
| --- | --- | --- |
| C-H | [CH2]C(COC)C(C)=O + [H] (hydrogen atom) | 4.415 |
| C-H | [CH2]OCC(C)C(C)=O + [H] (hydrogen atom) | 4.195 |
| C-H | [CH2]C(=O)C(C)COC + [H] (hydrogen atom) | 4.177 |
| C-H | CO[CH]C(C)C(C)=O + [H] (hydrogen atom) | 4.110 |
| C-H | COC[C](C)C(C)=O + [H] (hydrogen atom) | 3.911 |
| C-O | C[O] (methoxy radical) + [CH2]C(C)C(C)=O | 3.787 |
| C-C | COCC(C)[C]=O + [CH3] (methyl radical) | 3.681 |
| C-O | [CH3] (methyl radical) + CC(=O)C(C)C[O] | 3.667 |
| C-C | C[CH]COC + C[C]=O (acetyl radical) | 3.608 |
| C-C | COC[CH]C(C)=O + [CH3] (methyl radical) | 3.580 |
| C-C | [CH2]OC + C[CH]C(C)=O | 3.364 |

## COCCC(N)SC

| bond | radicals formed | bond dissociation enthalpy (eV) |
| --- | --- | --- |
| N-H | COCCC([NH])SC + [H] (hydrogen atom) | 4.322 |
| C-H | COC[CH]C(N)SC + [H] (hydrogen atom) | 4.317 |
| C-H | [CH2]OCCC(N)SC + [H] (hydrogen atom) | 4.188 |
| C-H | CO[CH]CC(N)SC + [H] (hydrogen atom) | 4.125 |
| C-H | [CH2]SC(N)CCOC + [H] (hydrogen atom) | 4.036 |
| C-H | COCC[C](N)SC + [H] (hydrogen atom) | 3.888 |
| C-O | C[O] (methoxy radical) + [CH2]CC(N)SC | 3.739 |
| C-C | [CH2]OC + [CH2]C(N)SC | 3.739 |
| C-O | [CH3] (methyl radical) + CSC(N)CC[O] | 3.617 |
| C-C | [CH2]COC + CS[CH]N | 3.520 |
| C-N | COCC[CH]SC + [NH2] (amino radical) | 3.510 |
| C-S | COCCC(N)[S] + [CH3] (methyl radical) | 3.147 |
| C-S | COCC[CH]N + C[S] | 2.865 |

## O=C(CC1CO1)OO

| bond | radicals formed | bond dissociation enthalpy (eV) |
| --- | --- | --- |
| C-H | O=C(CC1[CH]O1)OO + [H] (hydrogen atom) | 4.504 |
| C-H | O=C(C[C]1CO1)OO + [H] (hydrogen atom) | 4.461 |
| O-H | [O]OC(=O)CC1CO1 + [H] (hydrogen atom) | 4.193 |
| C-H | O=C([CH]C1CO1)OO + [H] (hydrogen atom) | 4.022 |
| C-C | [CH2]C(=O)OO + [CH]1CO1 | 3.966 |
| C-O | O=[C]CC1CO1 + [O]O | 3.574 |
| O-O | [O]C(=O)CC1CO1 + [OH] (hydroxyl radical) | 2.009 |